Calculated geometry and vibrations (isolated molecules, Å, at the energy minimum)

**O=C(O[C@@H]1c2nccnc2[C@H]2CCCC[C@H]21)n1cncn1, C14H15N5O2**

36
O=C(O[C@@H]1c2nccnc2[C@H]2CCCC[C@H]21)n1cncn1
H 0.50 4.60 -4.10
C -1.25 -1.20 3.07
N 0.74 2.92 -2.89
C -1.79 -0.05 2.23
C 2.85 3.45 -2.39
H -1.73 -1.20 4.05
H 3.82 3.34 -1.93
C 0.26 -1.11 3.20
H -1.62 0.89 2.78
C -2.72 -2.44 -1.29
C -0.40 -1.27 -0.97
N -0.44 -2.13 -1.97
H 2.00 -1.13 1.90
O 2.93 1.15 -0.75
H 0.65 -1.91 3.83
C 1.15 4.03 -3.46
H -1.51 -2.15 2.59
N 1.85 2.54 -2.19
O 0.81 0.71 -1.42
C 0.92 -1.18 1.83
C 0.80 -0.46 -0.55
C -1.10 0.07 0.88
C -1.64 -2.72 -2.12
H -2.86 -0.15 2.08
C -1.48 -0.98 -0.14
H 1.75 -0.98 -0.64
N -2.66 -1.56 -0.28
N 2.44 4.40 -3.19
C 1.94 1.40 -1.37
C 0.44 -0.07 0.89
H 0.53 -0.17 3.69
H -1.73 -3.44 -2.92
H -3.66 -2.95 -1.44
H 0.67 -2.15 1.38
H 0.92 0.87 1.17
H -1.36 1.03 0.44

Vibrational wavenumbers, cm⁻¹: 30, 38, 46, 74, 82, 107, 135, 165, 176, 200, 235, 261, 308, 328, 342, 407, 434, 439, 494, 518, 540, 549, 589, 623, 633, 681, 689, 700, 748, 782, 798, 822, 843, 870, 872, 896, 897, 919, 920, 934, 947, 961, 986, 990, 1002, 1012, 1044, 1063, 1073, 1079, 1109, 1119, 1135, 1142, 1180, 1184, 1199, 1209, 1233, 1257, 1261, 1274, 1289, 1307, 1308, 1314, 1327, 1335, 1357, 1368, 1372, 1380, 1392, 1399, 1401, 1425, 1431, 1458, 1485, 1492, 1497, 1500, 1507, 1561, 1600, 1622, 1810, 3010, 3018, 3021, 3028, 3036, 3071, 3082, 3084, 3086, 3091, 3121, 3183, 3200, 3275, 3287
Zero-point energy: 181.7 kcal/mol
Entropy at 298.15 K (vibrations below 60 cm^-1 counted as 60): 543.4 J/(mol K)
Rotational constants (GHz): 0.538, 0.201, 0.171

**CC[C@@](O)(C#N)NC(C)=O, C6H10N2O2**

20
CC[C@@](O)(C#N)NC(C)=O
O -0.49 0.44 -1.58
C 0.27 0.19 -0.45
C 1.79 2.12 -1.05
H -0.46 0.07 1.54
C -2.08 -1.95 1.63
C 1.35 -0.79 -0.75
H -3.12 -2.08 1.38
O -1.45 -1.93 -0.67
H 0.06 2.17 0.24
H -0.94 -0.40 -1.79
N -0.54 -0.34 0.63
H 2.19 3.07 -0.69
H 1.45 1.32 0.93
N 2.23 -1.52 -0.96
C 0.89 1.50 0.01
C -1.35 -1.42 0.43
H 2.63 1.47 -1.28
H 1.24 2.31 -1.96
H -1.67 -2.93 1.88
H -1.99 -1.30 2.50

Vibrational wavenumbers, cm⁻¹: 33, 72, 84, 104, 148, 173, 208, 243, 297, 338, 345, 386, 431, 483, 568, 582, 619, 667, 682, 787, 824, 936, 986, 1023, 1028, 1063, 1080, 1109, 1196, 1217, 1277, 1326, 1363, 1408, 1424, 1437, 1479, 1485, 1495, 1508, 1519, 1544, 1736, 2283, 3046, 3056, 3061, 3098, 3133, 3144, 3148, 3158, 3657, 3667
Zero-point energy: 101.7 kcal/mol
Entropy at 298.15 K (vibrations below 60 cm^-1 counted as 60): 438.9 J/(mol K)
Rotational constants (GHz): 2.271, 0.905, 0.814

**CC(C)(C)[C@@H]1CC[C@H](C(N)=O)[C@@H](CNc2ccco2)C1, C16H26N2O2**

46
CC(C)(C)[C@@H]1CC[C@H](C(N)=O)[C@@H](CNc2ccco2)C1
N 0.87 2.87 -0.34
H -1.15 -4.59 -1.33
H 3.47 3.98 -4.00
C -1.45 -2.60 -0.53
H -0.52 1.73 -1.46
C 1.64 3.42 -1.35
C -1.37 -0.14 0.23
C 0.49 0.75 1.70
H 0.97 0.93 -1.00
C 2.87 5.02 -2.20
H -2.99 -1.46 -1.58
H 0.26 3.56 0.08
C 2.11 2.94 -2.53
H -2.76 -3.10 -2.18
H -3.13 -2.24 0.82
C -0.22 0.67 3.05
H 0.94 -2.60 0.91
H -1.18 1.85 0.95
H -1.91 -3.35 1.47
C 0.34 -1.71 1.10
O 2.08 4.68 -1.12
H -1.57 -1.85 -2.57
H 1.20 1.58 1.78
C 0.21 1.62 -0.65
H -2.03 -0.34 1.07
C 1.27 -0.54 1.39
H 1.91 -0.35 0.53
O -1.42 0.84 3.19
C 2.92 3.99 -3.07
H 1.58 0.42 4.03
C -0.57 -1.41 -0.09
C -2.43 -3.04 0.56
H -3.01 -3.89 0.21
N 0.58 0.38 4.11
H 0.09 -1.19 -0.95
H 0.21 -3.50 -1.62
C -0.50 1.07 0.58
H 3.29 6.00 -2.17
H 0.18 0.46 5.03
H -0.05 -4.21 -0.02
H 1.94 -0.79 2.22
C -2.24 -2.23 -1.78
C -0.55 -3.79 -0.89
H -0.27 -1.92 1.99
H -2.01 0.13 -0.62
H 1.91 1.97 -2.96

Vibrational wavenumbers, cm⁻¹: 19, 29, 34, 35, 40, 59, 114, 138, 139, 180, 201, 212, 240, 256, 266, 272, 278, 291, 312, 333, 346, 361, 393, 417, 432, 453, 460, 478, 513, 526, 551, 601, 605, 632, 662, 680, 709, 716, 751, 768, 776, 826, 842, 861, 868, 895, 917, 924, 941, 949, 951, 957, 973, 987, 1020, 1024, 1040, 1048, 1061, 1079, 1089, 1097, 1108, 1126, 1137, 1172, 1175, 1189, 1205, 1226, 1240, 1263, 1271, 1278, 1279, 1288, 1300, 1319, 1337, 1343, 1352, 1365, 1385, 1392, 1396, 1401, 1405, 1407, 1419, 1428, 1430, 1486, 1491, 1492, 1497, 1498, 1505, 1514, 1516, 1518, 1526, 1528, 1574, 1627, 1656, 1756, 2974, 2984, 3023, 3026, 3026, 3030, 3034, 3034, 3042, 3053, 3077, 3082, 3092, 3093, 3097, 3100, 3104, 3115, 3118, 3118, 3259, 3276, 3302, 3554, 3603, 3740
Zero-point energy: 255.0 kcal/mol
Entropy at 298.15 K (vibrations below 60 cm^-1 counted as 60): 616.5 J/(mol K)
Rotational constants (GHz): 0.463, 0.186, 0.149

**CC(C)(C)[C@@H]1CC[C@H](C(N)=O)[C@H](CNc2ccco2)C1, C16H26N2O2**

46
CC(C)(C)[C@@H]1CC[C@H](C(N)=O)[C@H](CNc2ccco2)C1
C -0.16 4.37 -1.46
H 1.65 -0.30 -0.51
H -1.94 4.41 0.53
H 1.19 -1.06 1.79
H 1.75 3.81 0.42
H 0.60 1.18 1.18
H -1.67 1.44 -1.82
H -0.92 4.19 -2.21
C -1.67 3.39 0.26
H 0.66 3.21 1.68
H 0.90 0.21 -2.88
C -0.14 -0.96 -1.45
C 0.72 3.83 0.78
H -0.31 5.38 -1.08
C 0.55 -3.84 2.73
H 1.22 2.04 -1.08
O -2.52 -0.68 -1.09
H 0.39 -1.83 -1.83
N -1.66 -2.75 -0.83
C 1.13 -3.73 1.51
H -0.03 -3.09 3.24
N 1.11 -2.76 0.53
H -1.76 2.77 1.15
O 1.81 -4.86 1.19
C -0.25 3.37 -0.31
C 0.16 1.96 -0.80
C 0.89 -5.16 3.20
H -0.82 -3.27 -0.61
H -0.73 -0.20 -3.37
H -2.53 -3.08 -0.47
C -1.55 -1.42 -1.11
H -2.40 3.04 -0.48
C 0.05 0.88 0.28
H 2.00 -2.70 0.06
H -0.42 -1.61 1.31
C 0.60 -0.46 -0.20
C 0.60 -1.46 0.95
H -0.47 2.20 -2.86
H 2.14 -6.67 2.15
H -1.00 0.75 0.56
C -0.13 0.12 -2.52
C 1.65 -5.73 2.24
H 0.61 -5.61 4.14
C -0.61 1.49 -2.04
H 0.82 4.33 -1.94
H 0.49 4.86 1.08

Vibrational wavenumbers, cm⁻¹: 24, 31, 38, 52, 60, 62, 136, 158, 161, 180, 197, 223, 226, 258, 267, 275, 283, 295, 304, 332, 349, 385, 405, 439, 442, 468, 476, 488, 504, 536, 556, 603, 624, 652, 683, 692, 720, 745, 763, 770, 787, 816, 834, 865, 884, 895, 896, 935, 948, 951, 954, 958, 976, 997, 1022, 1026, 1039, 1042, 1086, 1090, 1105, 1117, 1120, 1129, 1142, 1158, 1175, 1189, 1205, 1239, 1250, 1266, 1269, 1275, 1283, 1284, 1302, 1314, 1332, 1344, 1356, 1368, 1385, 1386, 1397, 1400, 1404, 1409, 1423, 1430, 1448, 1483, 1487, 1488, 1492, 1495, 1504, 1508, 1514, 1517, 1524, 1527, 1573, 1627, 1658, 1753, 2961, 2980, 2997, 3015, 3023, 3026, 3031, 3035, 3056, 3060, 3065, 3078, 3082, 3093, 3098, 3102, 3111, 3114, 3119, 3123, 3262, 3278, 3302, 3538, 3550, 3695
Zero-point energy: 255.5 kcal/mol
Entropy at 298.15 K (vibrations below 60 cm^-1 counted as 60): 609.3 J/(mol K)
Rotational constants (GHz): 0.691, 0.159, 0.145